Computed conformers (isolated molecules, atoms numbered as in the SMILES, hydrogens last, ±0.1 kcal/mol)

**C#C[C@@H]1C[C@@]2(NO)OCCC[C@@H]2[C@H]1CNC(C)(C)C1CCCC1**

conformer: shape, ΔE (kcal/mol)
1: C4-C5-N6-O7 55°; C5-N6-O7-H29 106°; C12-C13-C14-N15 56°; C13-C14-N15-C16 162°; C14-N15-C16-C17 -72°; C4 on C5 equatorial; N6 on C5 axial; C13 on C12 equatorial, 0.00
2: C4-C5-N6-O7 55°; C5-N6-O7-H29 106°; C12-C13-C14-N15 57°; C13-C14-N15-C16 -166°; C14-N15-C16-C17 72°; C4 on C5 equatorial; N6 on C5 axial; C13 on C12 equatorial, 0.32
3: C4-C5-N6-O7 -172°; C5-N6-O7-H29 131°; C12-C13-C14-N15 56°; C13-C14-N15-C16 168°; C14-N15-C16-C17 175°; C4 on C5 equatorial; N6 on C5 axial; C13 on C12 equatorial, 1.29
4: C4-C5-N6-O7 56°; C5-N6-O7-H29 106°; C12-C13-C14-N15 59°; C13-C14-N15-C16 176°; C14-N15-C16-C17 60°; C4 on C5 equatorial; N6 on C5 axial; C13 on C12 equatorial, 1.31
5: C4-C5-N6-O7 56°; C5-N6-O7-H29 105°; C12-C13-C14-N15 57°; C13-C14-N15-C16 178°; C14-N15-C16-C17 62°; C4 on C5 equatorial; N6 on C5 axial; C13 on C12 equatorial, 1.66

**C#C[C@@H]1C[C@@]2(NO)OCCC[C@H]2[C@H]1CNC(C)(C)C1CCCC1**

1: C4-C5-N6-O7 176°; C5-N6-O7-H29 -46°; C12-C13-C14-N15 -59°; C13-C14-N15-C16 -93°; C14-N15-C16-C17 178°; C4 on C5 axial; N6 on C5 equatorial; C13 on C12 equatorial; hydrogen bond O7-H···O8 2.11 Å, 0.00
2: C4-C5-N6-O7 -179°; C5-N6-O7-H29 127°; C12-C13-C14-N15 -63°; C13-C14-N15-C16 179°; C14-N15-C16-C17 174°; C4 on C5 axial; N6 on C5 equatorial; C13 on C12 equatorial, 0.24
3: C4-C5-N6-O7 62°; C5-N6-O7-H29 -123°; C12-C13-C14-N15 -61°; C13-C14-N15-C16 -169°; C14-N15-C16-C17 -178°; C4 on C5 axial; N6 on C5 equatorial; C13 on C12 equatorial, 0.36
4: C4-C5-N6-O7 176°; C5-N6-O7-H29 -46°; C12-C13-C14-N15 72°; C13-C14-N15-C16 154°; C14-N15-C16-C17 170°; C4 on C5 axial; N6 on C5 equatorial; C13 on C12 equatorial; hydrogen bond O7-H···O8 2.10 Å, 0.37
5: C4-C5-N6-O7 62°; C5-N6-O7-H29 -124°; C12-C13-C14-N15 -167°; C13-C14-N15-C16 -167°; C14-N15-C16-C17 65°; C4 on C5 axial; N6 on C5 equatorial; C13 on C12 equatorial, 2.19

**C#C[C@@H]1C[C@]2(NO)OCCC[C@@H]2[C@@H]1CNC(C)(C)C1CCCC1**

1: C4-C5-N6-O7 -178°; C5-N6-O7-H29 46°; C12-C13-C14-N15 57°; C13-C14-N15-C16 177°; C14-N15-C16-C17 -30°; C4 on C5 axial; N6 on C5 equatorial; C13 on C12 equatorial; hydrogen bond O7-H···O8 2.13 Å, 0.00
2: C4-C5-N6-O7 56°; C5-N6-O7-H29 126°; C12-C13-C14-N15 62°; C13-C14-N15-C16 177°; C14-N15-C16-C17 55°, 2.31
3: C4-C5-N6-O7 48°; C5-N6-O7-H29 128°; C12-C13-C14-N15 165°; C13-C14-N15-C16 -173°; C14-N15-C16-C17 -50°; C4 on C5 equatorial; N6 on C5 axial; C13 on C12 axial, 2.43
4: C4-C5-N6-O7 56°; C5-N6-O7-H29 125°; C12-C13-C14-N15 63°; C13-C14-N15-C16 -177°; C14-N15-C16-C17 -170°, 2.52
5: C4-C5-N6-O7 -73°; C5-N6-O7-H29 126°; C12-C13-C14-N15 76°; C13-C14-N15-C16 155°; C14-N15-C16-C17 177°; C4 on C5 equatorial; N6 on C5 axial; C13 on C12 axial, 3.63

**C#C[C@@H]1C[C@@]2(O)[C@@H](N(C)C)CCC[C@H]2[C@@H]1NO**

1: C4-C5-O6-H22 -64°; C5-C7-N8-C9 -64°; C14-C15-N16-O17 78°; C15-N16-O17-H39 -123°; C4 on C5 axial; O6 on C5 equatorial; N8 on C7 equatorial; C15 on C14 equatorial, 0.00
2: C4-C5-O6-H22 81°; C5-C7-N8-C9 -144°; C14-C15-N16-O17 171°; C15-N16-O17-H39 -121°; C4 on C5 axial; O6 on C5 equatorial; N8 on C7 equatorial; C15 on C14 equatorial; hydrogen bond O6-H···N8 2.27 Å, 0.61
3: C4-C5-O6-H22 83°; C5-C7-N8-C9 -145°; C14-C15-N16-O17 -180°; C15-N16-O17-H39 -128°; hydrogen bond O6-H···N8 2.23 Å, 3.35
4: C4-C5-O6-H22 -86°; C5-C7-N8-C9 69°; C14-C15-N16-O17 -49°; C15-N16-O17-H39 -107°; C4 on C5 axial; O6 on C5 equatorial; N8 on C7 equatorial; C15 on C14 equatorial; hydrogen bond O6-H···O17 1.84 Å, 4.06
5: C4-C5-O6-H22 -57°; C5-C7-N8-C9 177°; C14-C15-N16-O17 -176°; C15-N16-O17-H39 -127°, 4.26